**Computed electron affinities of radicals (gas phase, 298.15 K, ±0.6 kcal/mol)**

radical                        anion                           electron affinity (kcal/mol)
C#CCC(N)C[NH]                  C#CCC(N)C[NH-]                  25.3
[NH]CC1CC(Br)CO1               [NH-]CC1CC(Br)CO1               29.5
C#CCC([NH])CN                  C#CCC([NH-])CN                  30.3
C=Cc1nccc(C[NH])n1             C=Cc1nccc(C[NH-])n1             30.6
[CH2]C(=O)Nc1cnccc1S(C)(=O)=O  [CH2-]C(=O)Nc1cnccc1S(C)(=O)=O  56.2
O=C(O)[CH]CC(CO)Oc1ccccc1      O=C(O)[CH-]CC(CO)Oc1ccccc1      56.4
[O]CC(CCC(=O)O)Oc1ccccc1       O=C(O)CCC(C[O-])Oc1ccccc1       57.0
[CH2]S(=O)(=O)c1ccncc1NC(C)=O  [CH2-]S(=O)(=O)c1ccncc1NC(C)=O  70.6
[C]#CCC(N)CN                   [C-]#CCC(N)CN                   72.1
CC(=O)[N]c1cnccc1S(C)(=O)=O    CC(=O)[N-]c1cnccc1S(C)(=O)=O    80.2
[O]C(=O)CCC(CO)Oc1ccccc1       O=C([O-])CCC(CO)Oc1ccccc1       93.5